Bond dissociation enthalpies, computed (isolated molecules, 298.15 K, some bonds left out, from a machine-learned potential, ±0.02 eV)

CC(C)(C)c1ccnc(N)n1:

bond  radicals formed                bond dissociation enthalpy (eV)
C-H   CC(C)(C)c1[c]cnc(N)n1 + [H]    4.969
C-N   CC(C)(C)c1ccn[c]n1 + [NH2]     4.793
C-H   CC(C)(C)c1c[c]nc(N)n1 + [H]    4.613
N-H   CC(C)(C)c1ccnc([NH])n1 + [H]   4.498
C-H   [CH2]C(C)(C)c1ccnc(N)n1 + [H]  4.449
C-C   C[C](C)C + Nc1n[c]ccn1         4.165
C-C   [CH3] + C[C](C)c1ccnc(N)n1     3.324

CC(CC(N)=O)Cc1ccccc1:

bond  radicals formed                 bond dissociation enthalpy (eV)
C-H   CC(CC(N)=O)Cc1cc[c]cc1 + [H]    4.892
C-H   CC(CC(N)=O)Cc1[c]cccc1 + [H]    4.878
C-H   CC(CC(N)=O)Cc1c[c]ccc1 + [H]    4.874
N-H   CC(CC([NH])=O)Cc1ccccc1 + [H]   4.863
C-C   [CH2]C(C)CC(N)=O + [c]1ccccc1   4.503
C-H   [CH2]C(CC(N)=O)Cc1ccccc1 + [H]  4.414
C-N   CC(C[C]=O)Cc1ccccc1 + [NH2]     4.285
C-H   C[C](CC(N)=O)Cc1ccccc1 + [H]    4.182
C-H   CC([CH]C(N)=O)Cc1ccccc1 + [H]   4.113
C-C   [CH3] + NC(=O)C[CH]Cc1ccccc1    3.831
C-H   CC([CH]c1ccccc1)CC(N)=O + [H]   3.830
C-C   [CH2]C(C)Cc1ccccc1 + N[C]=O     3.823
C-C   C[CH]Cc1ccccc1 + [CH2]C(N)=O    3.741
C-C   C[CH]CC(N)=O + [CH2]c1ccccc1    3.337

CNC12CCNC(Br)C1(C(N)=O)SCN2:

bond  radicals formed                        bond dissociation enthalpy (eV)
N-H   CNC12CCNC(Br)C1(C([NH])=O)SCN2 + [H]   4.763
C-H   CNC12[CH]CNC(Br)C1(C(N)=O)SCN2 + [H]   4.365
N-H   CNC12CC[N]C(Br)C1(C(N)=O)SCN2 + [H]    4.302
N-H   C[N]C12CCNC(Br)C1(C(N)=O)SCN2 + [H]    4.185
C-N   CNC12CCNC(Br)C1([C]=O)SCN2 + [NH2]     4.183
N-H   CNC12CCNC(Br)C1(C(N)=O)SC[N]2 + [H]    4.138
C-H   CNC12C[CH]NC(Br)C1(C(N)=O)SCN2 + [H]   4.137
C-H   CNC12CCN[C](Br)C1(C(N)=O)SCN2 + [H]    4.057
C-H   [CH2]NC12CCNC(Br)C1(C(N)=O)SCN2 + [H]  4.043
C-H   CNC12CCNC(Br)C1(C(N)=O)S[CH]N2 + [H]   3.851
C-N   [CH3] + [NH]C12CCNC(Br)C1(C(N)=O)SCN2  3.602
C-N   C[NH] + NC(=O)C12SCN[C]1CCNC2Br        3.340
C-Br  CNC12CCN[CH]C1(C(N)=O)SCN2 + [Br]      2.693

O=C1NC(=O)C(c2ccccc2)C1CCl:

bond  radicals formed                       bond dissociation enthalpy (eV)
N-H   O=C1[N]C(=O)C(c2ccccc2)C1CCl + [H]    5.301
C-H   O=C1NC(=O)C(c2cc[c]cc2)C1CCl + [H]    4.906
C-H   O=C1NC(=O)C(c2[c]cccc2)C1CCl + [H]    4.900
C-H   O=C1NC(=O)C(c2c[c]ccc2)C1CCl + [H]    4.898
C-H   O=C1NC(=O)C(c2ccccc2)C1[CH]Cl + [H]   4.285
C-C   O=C1[CH]C(CCl)C(=O)N1 + [c]1ccccc1    4.252
C-H   O=C1NC(=O)C(c2ccccc2)[C]1CCl + [H]    3.981
C-Cl  [CH2]C1C(=O)NC(=O)C1c1ccccc1 + [Cl]   3.692
C-C   O=C1[CH]C(c2ccccc2)C(=O)N1 + [CH2]Cl  3.627
C-H   O=C1NC(=O)C(CCl)[C]1c1ccccc1 + [H]    3.586

COCC(Br)CB(O)O:

bond  radicals formed           bond dissociation enthalpy (eV)
B-O   COCC(Br)C[B]O + [OH]      6.522
O-H   COCC(Br)CB([O])O + [H]    5.149
C-B   [CH2]C(Br)COC + O[B]O     4.522
C-H   [CH2]OCC(Br)CB(O)O + [H]  4.247
C-H   COCC(Br)[CH]B(O)O + [H]   4.184
C-H   COC[C](Br)CB(O)O + [H]    4.125
C-H   CO[CH]C(Br)CB(O)O + [H]   3.958
C-C   COC[CH]Br + [CH2]B(O)O    3.834
C-C   [CH2]OC + OB(O)C[CH]Br    3.755
C-O   [CH3] + [O]CC(Br)CB(O)O   3.678
C-O   C[O] + [CH2]C(Br)CB(O)O   3.660
C-Br  COC[CH]CB(O)O + [Br]      2.969

COC(=O)c1cccc(C(C)(C)C)n1:

bond  radicals formed                      bond dissociation enthalpy (eV)
C-H   COC(=O)c1[c]ccc(C(C)(C)C)n1 + [H]    4.989
C-H   COC(=O)c1c[c]cc(C(C)(C)C)n1 + [H]    4.857
C-H   COC(=O)c1cc[c]c(C(C)(C)C)n1 + [H]    4.857
C-H   [CH2]C(C)(C)c1cccc(C(=O)OC)n1 + [H]  4.434
C-O   C[O] + CC(C)(C)c1cccc([C]=O)n1       4.358
C-C   CO[C]=O + CC(C)(C)c1ccc[c]n1         4.331
C-H   [CH2]OC(=O)c1cccc(C(C)(C)C)n1 + [H]  4.294
C-C   COC(=O)c1ccc[c]n1 + C[C](C)C         4.189
C-O   [CH3] + CC(C)(C)c1cccc(C([O])=O)n1   3.779
C-C   COC(=O)c1cccc([C](C)C)n1 + [CH3]     3.304

C=CC1=CCCS1(=O)=O:

bond  radicals formed             bond dissociation enthalpy (eV)
C-C   [CH]=C + O=S1(=O)[C]=CCC1   5.295
C-H   [CH]=CC1=CCCS1(=O)=O + [H]  4.873
C-H   C=CC1=[C]CCS1(=O)=O + [H]   4.857
C-H   C=[C]C1=CCCS1(=O)=O + [H]   4.449
C-H   C=CC1=CC[CH]S1(=O)=O + [H]  4.306
C-H   C=CC1=C[CH]CS1(=O)=O + [H]  3.498

Cc1ccc(Br)nc1N:

bond  radicals formed           bond dissociation enthalpy (eV)
C-H   Cc1c[c]c(Br)nc1N + [H]    5.004
C-H   Cc1[c]cc(Br)nc1N + [H]    4.871
C-N   Cc1[c]nc(Br)cc1 + [NH2]   4.627
C-C   [CH3] + Nc1[c]ccc(Br)n1   4.564
N-H   Cc1ccc(Br)nc1[NH] + [H]   4.085
C-H   [CH2]c1ccc(Br)nc1N + [H]  3.877
C-Br  Cc1cc[c]nc1N + [Br]       3.404